Computed proton affinities (gas phase, 298.15 K, from a machine-learned potential, ±0.4 kcal/mol)

**CS(=O)CP(C)(C)=O**

ion formed	atom	proton affinity (kcal/mol)
CS(=O)CP(C)(C)=[OH+]	O	224.8
CS(=[OH+])CP(C)(C)=O	O	223.6

**CSCP(C)(C)=O**

ion formed	atom	proton affinity (kcal/mol)
CSCP(C)(C)=[OH+]	O	220.7

**C[Si](C)(C)CP(C)(C)=O**

ion formed	atom	proton affinity (kcal/mol)
C[Si](C)(C)CP(C)(C)=[OH+]	O	225.7

**Cc1ccc(CP(C)(C)=O)cc1**

ion formed	atom	proton affinity (kcal/mol)
Cc1ccc(CP(C)(C)=[OH+])cc1	O	226.3

**C=C(C)CS**

ion formed	atom	proton affinity (kcal/mol)
C=C(C)C[SH2+]	S	190.1

**CC(C)(C)CS**

ion formed	atom	proton affinity (kcal/mol)
CC(C)(C)C[SH2+]	S	192.8

**CN(C)CS**

ion formed	atom	proton affinity (kcal/mol)
C[NH+](C)CS	N	222.1

**CP(C)CS**

ion formed	atom	proton affinity (kcal/mol)
C[PH+](C)CS	P	225.0
CP(C)C[SH2+]	S	191.5